**Conformers, calculated (isolated molecules, atoms numbered as in the SMILES, hydrogens last, from a machine-learned potential, ±0.4 kJ/mol)**

C1C[C@@H](CC2CCNCC2)[C@@H]2O[C@@H]3CCC[C@@H]3[C@@H]2C1

conformer: shape, energy above the lowest (kJ/mol)
- 1: C2-C3-C4-C5 -178°; C3-C4-C5-C6 -89°, 0.00
- 2: C2-C3-C4-C5 -102°; C3-C4-C5-C6 -177°, 1.78
- 3: C2-C3-C4-C5 -66°; C3-C4-C5-C6 -150°, 3.74
- 4: C2-C3-C4-C5 -169°; C3-C4-C5-C6 -105°, 4.64
- 5: C2-C3-C4-C5 -64°; C3-C4-C5-C6 81°, 6.27

O[C@H](Cc1ccccc1)[C@@H](O)Cc1cccs1

- 1: H18-O1-C2-C3 175°; O1-C2-C3-C4 179°; C2-C3-C4-C5 111°; O1-C2-C10-O11 -58°; C2-C10-O11-H28 170°; hydrogen bond O1-H···O11 2.23 Å, 0.00
- 2: H18-O1-C2-C3 -50°; O1-C2-C3-C4 58°; C2-C3-C4-C5 -98°; O1-C2-C10-O11 58°; C2-C10-O11-H28 -48°; hydrogen bond O11-H···O1 2.22 Å, 0.40
- 3: H18-O1-C2-C3 -50°; O1-C2-C3-C4 60°; C2-C3-C4-C5 80°; O1-C2-C10-O11 -180°; C2-C10-O11-H28 170°, 1.24
- 4: H18-O1-C2-C3 56°; O1-C2-C3-C4 176°; C2-C3-C4-C5 -62°; O1-C2-C10-O11 -50°; C2-C10-O11-H28 39°; hydrogen bond O11-H···O1 2.17 Å, 7.58
- 5: H18-O1-C2-C3 74°; O1-C2-C3-C4 168°; C2-C3-C4-C5 120°; O1-C2-C10-O11 67°; C2-C10-O11-H28 -177°, 8.78

CNc1cnsc1NC(=O)c1ccccc1

- 1: C1-N2-C3-C4 72°; S6-C7-N8-C9 0°; C7-N8-C9-O10 0°; N8-C9-C11-C12 19°, 0.00
- 2: C1-N2-C3-C4 78°; S6-C7-N8-C9 -1°; C7-N8-C9-O10 -1°; N8-C9-C11-C12 -165°, 0.06
- 3: C1-N2-C3-C4 10°; S6-C7-N8-C9 -137°; C7-N8-C9-O10 1°; N8-C9-C11-C12 -156°; hydrogen bond N2-H···O10 1.97 Å, 5.12
- 4: C1-N2-C3-C4 12°; S6-C7-N8-C9 -137°; C7-N8-C9-O10 -2°; N8-C9-C11-C12 154°; hydrogen bond N2-H···O10 1.97 Å, 6.67

O=C(/C=C(/O)S)Cc1ccco1

- 1: O1-C2-C3-C4 0°; C3-C4-O5-H14 -179°; C3-C4-S6-H15 1°; O1-C2-C7-C8 143°; C2-C7-C8-C9 111°, 0.00
- 2: O1-C2-C3-C4 -1°; C3-C4-O5-H14 179°; C3-C4-S6-H15 0°; O1-C2-C7-C8 -125°; C2-C7-C8-C9 91°, 0.86
- 3: O1-C2-C3-C4 -1°; C3-C4-O5-H14 -1°; C3-C4-S6-H15 0°; O1-C2-C7-C8 -123°; C2-C7-C8-C9 91°, 1.70

C=CCC/N=C(/Cc1ccc([N+](=O)[O-])cc1)OC

- 1: C1-C2-C3-C4 117°; C2-C3-C4-N5 -68°; C3-C4-N5-C6 142°; N5-C6-C7-C8 101°; C6-C7-C8-C9 -43°, 0.00
- 2: C1-C2-C3-C4 122°; C2-C3-C4-N5 63°; C3-C4-N5-C6 -179°; N5-C6-C7-C8 103°; C6-C7-C8-C9 137°, 1.89
- 3: C1-C2-C3-C4 117°; C2-C3-C4-N5 177°; C3-C4-N5-C6 178°; N5-C6-C7-C8 102°; C6-C7-C8-C9 137°, 2.74
- 4: C1-C2-C3-C4 118°; C2-C3-C4-N5 173°; C3-C4-N5-C6 86°; N5-C6-C7-C8 -103°; C6-C7-C8-C9 -142°, 3.74

C=C(C)/C=C(/C=O)C1CC1

- 1: C1-C2-C4-C5 -45°; C4-C5-C6-O7 -174°; C4-C5-C8-C9 137°, 0.00
- 2: C1-C2-C4-C5 172°; C4-C5-C6-O7 -172°; C4-C5-C8-C9 -64°, 4.09
- 3: C1-C2-C4-C5 37°; C4-C5-C6-O7 176°; C4-C5-C8-C9 45°, 4.61
- 4: C1-C2-C4-C5 -174°; C4-C5-C6-O7 -10°; C4-C5-C8-C9 139°, 10.67
- 5: C1-C2-C4-C5 35°; C4-C5-C6-O7 1°; C4-C5-C8-C9 120°, 11.69